## Table of single atoms of Al, Cl and H, Al7H7Cl8, calculated

Start (Å):
Cl -3.27 -2.17 -0.05
H -1.63 -1.99 -0.00
Al -0.13 -2.09 0.05
Cl 1.28 -2.15 -0.01
H 3.03 -2.15 0.05
Al 3.25 -0.93 -0.06
Cl 3.23 0.64 0.04
H 3.25 2.17 -0.00
Al 1.64 2.24 0.07
Cl 0.19 2.20 -0.06
H -1.32 2.21 0.00
Al -2.84 2.10 0.08
Cl -3.19 0.94 -0.06
H -3.25 -0.50 -0.07
Al -3.18 -2.01 -1.70
Cl -3.19 -2.16 -3.35
H -3.21 2.25 -1.60
Al -3.27 2.09 -3.27
Cl 3.21 -2.05 -1.56
H 3.11 -2.18 -3.16
Al 3.16 2.21 -1.69
Cl 3.19 2.09 -3.13

Relaxed: Al7H5Cl7, HCl and H
Energy released: 9943 kJ/mol, ±2%

Heated to 2200 K, 1.5 ps at each temperature: Al4H2Cl3, Al2HCl4, AlH2, HCl and H